# Conformers, computed (isolated molecules, atoms numbered as in the SMILES, hydrogens last, machine-learned potential, ±0.004 eV)

## COC(=O)C/C=C\c1ccc(F)cc1

conformer: shape, energy above the lowest (eV)
1: C1-O2-C3-O4 -1°; O2-C3-C5-C6 -77°; C3-C5-C6-C7 -105°; C6-C7-C8-C9 -141°, 0.000
2: C1-O2-C3-O4 1°; O2-C3-C5-C6 -140°; C3-C5-C6-C7 -105°; C6-C7-C8-C9 47°, 0.027
3: C1-O2-C3-O4 1°; O2-C3-C5-C6 99°; C3-C5-C6-C7 -115°; C6-C7-C8-C9 42°, 0.032
4: C1-O2-C3-O4 0°; O2-C3-C5-C6 165°; C3-C5-C6-C7 104°; C6-C7-C8-C9 136°, 0.037

## COC(=O)C/C=C/c1ccccc1

1: C1-O2-C3-O4 1°; O2-C3-C5-C6 -163°; C3-C5-C6-C7 130°; C6-C7-C8-C9 13°, 0.000
2: C1-O2-C3-O4 1°; O2-C3-C5-C6 -164°; C3-C5-C6-C7 131°; C6-C7-C8-C9 -161°, 0.001
3: C1-O2-C3-O4 0°; O2-C3-C5-C6 120°; C3-C5-C6-C7 -123°; C6-C7-C8-C9 -10°, 0.011
4: C1-O2-C3-O4 1°; O2-C3-C5-C6 59°; C3-C5-C6-C7 116°; C6-C7-C8-C9 11°, 0.013

## COC(=O)C/C=C\c1ccccc1

1: C1-O2-C3-O4 -1°; O2-C3-C5-C6 -81°; C3-C5-C6-C7 -106°; C6-C7-C8-C9 40°, 0.000
2: C1-O2-C3-O4 -1°; O2-C3-C5-C6 -73°; C3-C5-C6-C7 -104°; C6-C7-C8-C9 -144°, 0.000
3: C1-O2-C3-O4 0°; O2-C3-C5-C6 -172°; C3-C5-C6-C7 147°; C6-C7-C8-C9 -145°, 0.025
4: C1-O2-C3-O4 -1°; O2-C3-C5-C6 -94°; C3-C5-C6-C7 116°; C6-C7-C8-C9 -43°, 0.026
5: C1-O2-C3-O4 -1°; O2-C3-C5-C6 154°; C3-C5-C6-C7 105°; C6-C7-C8-C9 134°, 0.028

## CO/C=C\CC(=O)OC

1: C1-O2-C3-C4 167°; C3-C4-C5-C6 -147°; C4-C5-C6-O7 -8°; C5-C6-O8-C9 179°, 0.000
2: C1-O2-C3-C4 164°; C3-C4-C5-C6 -144°; C4-C5-C6-O7 -14°; C5-C6-O8-C9 178°, 0.000
3: C1-O2-C3-C4 -171°; C3-C4-C5-C6 125°; C4-C5-C6-O7 -126°; C5-C6-O8-C9 180°, 0.030

## CO/C=C\CC(C)C

1: C1-O2-C3-C4 -170°; C3-C4-C5-C6 -107°; C4-C5-C6-C7 65°, 0.000
2: C1-O2-C3-C4 167°; C3-C4-C5-C6 -112°; C4-C5-C6-C7 -173°, 0.003
3: C1-O2-C3-C4 -170°; C3-C4-C5-C6 -103°; C4-C5-C6-C7 176°, 0.018
4: C1-O2-C3-C4 177°; C3-C4-C5-C6 88°; C4-C5-C6-C7 -176°, 0.019

## CO/C=C/CC(N)=O

1: C1-O2-C3-C4 1°; C3-C4-C5-C6 -112°; C4-C5-C6-N7 29°; C5-C6-N7-H16 177°, 0.000
2: C1-O2-C3-C4 0°; C3-C4-C5-C6 -126°; C4-C5-C6-N7 136°; C5-C6-N7-H16 -9°, 0.047
3: C1-O2-C3-C4 0°; C3-C4-C5-C6 120°; C4-C5-C6-N7 -101°; C5-C6-N7-H16 12°, 0.048
4: C1-O2-C3-C4 164°; C3-C4-C5-C6 -110°; C4-C5-C6-N7 28°; C5-C6-N7-H16 -9°, 0.087
5: C1-O2-C3-C4 -2°; C3-C4-C5-C6 -111°; C4-C5-C6-N7 -108°; C5-C6-N7-H16 -176°, 0.093